Computed bond lengths and angles (gas phase, atoms numbered as in the SMILES, hydrogens last)

**C=CCC/C(C)=N\O**

bond    length (Å)
C1=C2   1.332
C2-C3   1.496
C3-C4   1.538
C4-C5   1.502
C5-C6   1.494
C5=N7   1.279
N7-O8   1.413
C1-H9   1.082
C1-H10  1.080
C2-H11  1.086
C3-H12  1.089
C3-H13  1.092
C4-H14  1.091
C4-H15  1.089
C6-H16  1.090
C6-H17  1.086
C6-H18  1.091
O8-H19  0.959

angle     value (degrees)
C1-C2-C3  124.3
C2-C3-C4  112.7
C3-C4-C5  112.1
C4-C5-C6  119.7
C4-C5-N7  124.0
C6-C5-N7  116.3
C5-N7-O8  111.3

**C=CCC/C(CC(=O)O)=N\O**

bond     length (Å)
C1=C2    1.332
C2-C3    1.497
C3-C4    1.538
C4-C5    1.500
C5-C6    1.497
C6-C7    1.506
C7=O8    1.202
C7-O9    1.349
C5=N10   1.279
N10-O11  1.406
C1-H12   1.082
C1-H13   1.080
C2-H14   1.086
C3-H15   1.089
C3-H16   1.092
C4-H17   1.088
C4-H18   1.090
C6-H19   1.092
C6-H20   1.089
O9-H21   0.965
O11-H22  0.959

angle       value (degrees)
C1-C2-C3    124.4
C2-C3-C4    112.5
C3-C4-C5    111.8
C4-C5-C6    120.7
C4-C5-N10   124.6
C6-C5-N10   114.6
C5-C6-C7    112.8
C6-C7-O8    126.3
C6-C7-O9    111.0
O8-C7-O9    122.8
C5-N10-O11  111.4

**C=CCC/C(CCl)=N/O**

bond    length (Å)
C1=C2   1.332
C2-C3   1.496
C3-C4   1.534
C4-C5   1.498
C5-C6   1.498
C6-Cl7  1.789
C5=N8   1.279
N8-O9   1.405
C1-H10  1.083
C1-H11  1.080
C2-H12  1.085
C3-H13  1.092
C3-H14  1.092
C4-H15  1.089
C4-H16  1.091
C6-H17  1.088
C6-H18  1.081
O9-H19  0.959

angle      value (degrees)
C1-C2-C3   124.4
C2-C3-C4   112.3
C3-C4-C5   112.5
C4-C5-C6   120.0
C4-C5-N8   116.5
C6-C5-N8   123.4
C5-C6-Cl7  111.2
C5-N8-O9   112.6

**C=CCC/C(CO)=N/O**

bond    length (Å)
C1=C2   1.332
C2-C3   1.496
C3-C4   1.537
C4-C5   1.496
C5-C6   1.509
C6-O7   1.416
C5=N8   1.279
N8-O9   1.418
C1-H10  1.080
C1-H11  1.083
C2-H12  1.084
C3-H13  1.091
C3-H14  1.093
C4-H15  1.089
C4-H16  1.093
C6-H17  1.087
C6-H18  1.093
O7-H19  0.962
O9-H20  0.959

angle     value (degrees)
C1-C2-C3  124.0
C2-C3-C4  112.6
C3-C4-C5  112.1
C4-C5-C6  120.2
C4-C5-N8  117.2
C6-C5-N8  122.6
C5-C6-O7  112.1
C5-N8-O9  110.5

**C=CCC/C(F)=N/O**

bond    length (Å)
C1=C2   1.331
C2-C3   1.496
C3-C4   1.535
C4-C5   1.485
C5-F6   1.335
C5=N7   1.266
N7-O8   1.398
C1-H9   1.082
C1-H10  1.080
C2-H11  1.085
C3-H12  1.090
C3-H13  1.091
C4-H14  1.091
C4-H15  1.088
O8-H16  0.959

angle     value (degrees)
C1-C2-C3  124.1
C2-C3-C4  112.0
C3-C4-C5  111.8
C4-C5-F6  114.7
C4-C5-N7  123.2
F6-C5-N7  122.1
C5-N7-O8  111.8

**C=CCC/C([SiH3])=N\O**

bond     length (Å)
C1=C2    1.332
C2-C3    1.495
C3-C4    1.536
C4-C5    1.504
C5-Si6   1.871
C5=N7    1.284
N7-O8    1.410
C1-H9    1.080
C1-H10   1.082
C2-H11   1.085
C3-H12   1.091
C3-H13   1.092
C4-H14   1.091
C4-H15   1.090
Si6-H16  1.476
Si6-H17  1.470
Si6-H18  1.477
O8-H19   0.960

angle      value (degrees)
C1-C2-C3   124.6
C2-C3-C4   111.4
C3-C4-C5   111.3
C4-C5-Si6  121.8
C4-C5-N7   124.0
Si6-C5-N7  114.3
C5-N7-O8   111.8